## Tautomeric equilibria (computed, isolated molecules, 298.15 K, ±1.4 to 3 kJ/mol)

| tautomer A | tautomer B | ΔH (A to B) (kJ/mol) | ΔG (A to B) (kJ/mol) |
| --- | --- | --- | --- |
| N#Cc1ccc(C2NC(=O)C2C(=O)O)cc1 | N#Cc1ccc(C2NC(O)=C2C(=O)O)cc1 | 84.0 | 85.1 |
| N#Cc1ccc(C2NC(=O)C2C(=O)O)cc1 | N#Cc1ccc(C2NC(=O)C2=C(O)O)cc1 | 78.1 | 78.9 |
| N#Cc1ccc(C2NC(=O)C2C(=O)O)cc1 | N#Cc1ccc(C2N=C(O)C2=C(O)O)cc1 | 155.7 | 155.3 |
| N#Cc1ccc(C2NC(=O)C2C(=O)O)cc1 | N#Cc1ccc(C2N=C(O)C2C(=O)O)cc1 | 65.7 | 66.5 |
| C=CCOC(=O)CC1CC1 | C=CCOC(O)=CC1CC1 | 108.3 | 106.8 |
| CNC(=O)c1cccc(SC)c1 | CN=C(O)c1cccc(SC)c1 | 57.3 | 59.3 |
| C=COC(=O)CCCO | C=COC(O)=CCCO | 95.8 | 95.3 |
| COC(=O)C1CCCC(C(N)=O)O1 | COC(O)=C1CCCC(=C(N)O)O1 | 221.2 | 219.5 |
| COC(=O)C1CCCC(C(N)=O)O1 | COC(=O)C1CCCC(=C(N)O)O1 | 108.1 | 107.3 |
| COC(=O)C1CCCC(C(N)=O)O1 | COC(=O)C1CCCC(C(=N)O)O1 | 56.2 | 57.8 |
| COC(=O)C1CCCC(C(N)=O)O1 | COC(O)=C1CCCC(C(N)=O)O1 | 104.8 | 103.6 |
| CC(=O)N(C)CS | C=C(O)N(C)CS | 98.1 | 99.7 |
| C#CCNC(=O)NCNC(C)=O | C#CCN=C(O)NCN=C(C)O | 124.1 | 130.6 |
| C#CCNC(=O)NCNC(C)=O | C#CCNC(=O)NCN=C(C)O | 70.0 | 71.4 |
| C#CCNC(=O)NCNC(C)=O | C#CCNC(O)=NCNC(C)=O | 52.6 | 56.1 |
| C#CCNC(=O)NCNC(C)=O | C#CCNC(O)=NCN=C(C)O | 116.4 | 122.0 |
| C=CC(COC)NC=Cc1ccncc1 | C=CC(COC)N=CCc1ccncc1 | -0.3 | -1.2 |
| C=CC(COC)NC=Cc1ccncc1 | C=CC(COC)N=CC=C1C=CNC=C1 | 59.0 | 57.2 |
| NC1C(=O)NC1CF | NC1=C(CF)NC1O | 124.1 | 123.0 |
| NC1C(=O)NC1CF | NC1=C(O)NC1CF | 123.8 | 123.6 |
| NC1C(=O)NC1CF | NC1C(O)=NC1CF | 63.2 | 67.2 |
| NC1C(=O)NC1CF | N=C1C(O)NC1CF | 92.8 | 94.2 |
| C#CC=CC=CS | C#CC=CCC=S | 27.4 | 26.8 |
| O=C(Nc1nccs1)c1ccccc1 | O=C(N=c1[nH]ccs1)c1ccccc1 | 19.0 | 20.5 |
| O=C(Nc1nccs1)c1ccccc1 | OC(=Nc1nccs1)c1ccccc1 | 13.2 | 15.0 |
| CC(=O)Oc1cccc(C(=O)NCBr)c1 | C=C(O)Oc1cccc(C(=O)NCBr)c1 | 106.4 | 108.0 |
| CC(=O)Oc1cccc(C(=O)NCBr)c1 | CC(=O)Oc1cccc(C(O)=NCBr)c1 | 50.7 | 51.3 |
| CC(=O)Oc1cccc(C(=O)NCBr)c1 | C=C(O)Oc1cccc(C(O)=NCBr)c1 | 152.9 | 155.7 |